## Bond dissociation enthalpies of CS(=O)(=O)CNC(=O)OCCN (computed, gas phase, 298.15 K, from a machine-learned potential, ±0.02 eV)

bond,radicals formed,bond dissociation enthalpy (eV)
C-S,[CH3] + NCCOC(=O)NC[S](=O)=O,3.107
C-S,C[S](=O)=O + [CH2]NC(=O)OCCN,2.871
C-N,[CH2]S(C)(=O)=O + [NH]C(=O)OCCN,4.305
C-N,CS(=O)(=O)C[NH] + NCCO[C]=O,4.441
C-O,CS(=O)(=O)CN[C]=O + NCC[O],4.371
C-O,CS(=O)(=O)CNC([O])=O + [CH2]CN,4.002
C-C,[CH2]OC(=O)NCS(C)(=O)=O + [CH2]N,3.608
C-N,[CH2]COC(=O)NCS(C)(=O)=O + [NH2],3.764
C-H,[CH2]S(=O)(=O)CNC(=O)OCCN + [H],4.516
C-H,CS(=O)(=O)[CH]NC(=O)OCCN + [H],4.063
N-H,CS(=O)(=O)C[N]C(=O)OCCN + [H],4.814
C-H,CS(=O)(=O)CNC(=O)O[CH]CN + [H],4.328
C-H,CS(=O)(=O)CNC(=O)OC[CH]N + [H],3.942
N-H,CS(=O)(=O)CNC(=O)OCC[NH] + [H],4.364